## Bonds broken and formed (computed, gas phase, 298.15 K, bond dissociation enthalpies in kcal/mol, machine-learned potential, ±0.5 kcal/mol)

CC(=O)Oc1cscc1Br + CCl → C + CC(=O)Oc1csc(Cl)c1Br: ΔH -0.5 kcal/mol
  broken: H-C in CC(=O)Oc1cscc1Br 119.3, C-Cl in CCl 83.6
  formed: H-C in C 104.7, C-Cl in CC(=O)Oc1csc(Cl)c1Br 98.7